## Computed electron affinities of radicals (gas phase, 298.15 K, from a machine-learned potential, ±0.5 kcal/mol)

radical: anion; electron affinity (kcal/mol)
CN(C)[CH]C(=O)F: CN(C)[CH-]C(=O)F; 34.1
[N-]=[N+]=N[CH]C(=O)CC1CC1: [N-]=[N+]=N[CH-]C(=O)CC1CC1; 42.8
N#C[CH]CC(=O)F: N#C[CH-]CC(=O)F; 44.3
[N-]=[N+]=N[CH]C(=O)CCc1ccccc1: [N-]=[N+]=N[CH-]C(=O)CCc1ccccc1; 46.3
CC[CH]C(=O)F: CC[CH-]C(=O)F; 46.7
[N-]=[N+]=NCC(=O)[CH]C1CC1: [N-]=[N+]=NCC(=O)[CH-]C1CC1; 47.9
C=C(C)[CH]C(=O)F: C=C(C)[CH-]C(=O)F; 49.6
C=C[CH]C(=O)F: C=C[CH-]C(=O)F; 50.0
Cc1ccc([CH]C(=O)F)cc1: Cc1ccc([CH-]C(=O)F)cc1; 53.1
[N-]=[N+]=NCC(=O)[CH]Cc1ccccc1: [N-]=[N+]=NCC(=O)[CH-]Cc1ccccc1; 55.8
CP(C)[CH]C(=O)F: CP(C)[CH-]C(=O)F; 55.9
N#CC[CH]C(=O)F: N#CC[CH-]C(=O)F; 63.2
N#Cc1ccc([CH]C(=O)F)cc1: N#Cc1ccc([CH-]C(=O)F)cc1; 69.7
COC(=O)[CH]C(=O)F: COC(=O)[CH-]C(=O)F; 73.4
[N-]=[N+]=NC(=O)CC(=O)[CH]C=O: [N-]=[N+]=NC(=O)CC(=O)[CH-]C=O; 76.4
[N-]=[N+]=NC(=O)[CH]C(=O)CC=O: [N-]=[N+]=NC(=O)[CH-]C(=O)CC=O; 81.6